Reaction thermochemistry (computed, gas phase, 298.15 K, ±3 kJ/mol):

reaction: ΔH (kJ/mol); Gibbs energy of reaction (kJ/mol)
CN(C)c1coc(N(C)C)n1 + ClCl (chlorine) ⇌ CN(C)c1nc(N(C)C)c(Cl)o1 + Cl (hydrogen chloride): -99; -97
CN(C)c1coc(N(C)C)n1 + ClCl (chlorine) ⇌ CN(C)c1nc(N(C)CCl)co1 + Cl (hydrogen chloride): -141; -138